**Enthalpies of isomers, computed (gas phase, 298.15 K)**

**C5H6F3NO (±0.8 kJ/mol)**

{"isomer": "O=CC/N=C\\CC(F)(F)F", "relative_enthalpy_kj_per_mol": 11.3}
{"isomer": "O=CC/N=C/CC(F)(F)F", "relative_enthalpy_kj_per_mol": 0.0}

**C10H9N3S2 (±1 kJ/mol)**

{"isomer": "CSc1cnc(/C=C\\c2cncs2)cn1", "relative_enthalpy_kj_per_mol": 22.0}
{"isomer": "CSc1cnc(/C=C/c2cncs2)cn1", "relative_enthalpy_kj_per_mol": 0.0}

**C8H7NO3 (±2 kJ/mol)**

{"isomer": "O=[N+]([O-])C1=C[C@@H](c2ccco2)C1", "relative_enthalpy_kj_per_mol": 596.5}
{"isomer": "N#C[C@@H](O)C(=O)Cc1ccco1", "relative_enthalpy_kj_per_mol": 252.3}
{"isomer": "COC(=O)c1ccnc(C=O)c1", "relative_enthalpy_kj_per_mol": 144.7}
{"isomer": "CC(=O)Oc1ccc(C=O)nc1", "relative_enthalpy_kj_per_mol": 144.3}
{"isomer": "O=C1C[C@@H](c2ccco2)C(=O)N1", "relative_enthalpy_kj_per_mol": 97.7}
{"isomer": "CC(=O)c1ncccc1C(=O)O", "relative_enthalpy_kj_per_mol": 92.6}
{"isomer": "CC(=O)c1ccnc(C(=O)O)c1", "relative_enthalpy_kj_per_mol": 73.4}
{"isomer": "NC(=O)c1cccc(C(=O)O)c1", "relative_enthalpy_kj_per_mol": 0.0}

**C6H9N3O2 (±2 kJ/mol)**

{"isomer": "CO/C(CC(N)=O)=N/CC#N", "relative_enthalpy_kj_per_mol": 3.5}
{"isomer": "CO/C(CC#N)=N/CC(N)=O", "relative_enthalpy_kj_per_mol": 0.0}

**C8H15N3O2SSi (±1 kJ/mol)**

{"isomer": "C[Si](C)(C)[C@@H]1SC[C@H]1OCc1nnno1", "relative_enthalpy_kj_per_mol": 3.2}
{"isomer": "C[Si](C)(C)[C@@H]1SC[C@@H]1OCc1nnno1", "relative_enthalpy_kj_per_mol": 0.0}

**C14H18N2O3 (±3 kJ/mol)**

{"isomer": "C=C[C@@]1(CC(=O)c2cnno2)CC[C@H]2CCC[C@H]2O1", "relative_enthalpy_kj_per_mol": 230.6}
{"isomer": "CN(c1ccc(C=O)c(C(=O)O)c1)[C@@H]1CCCNC1", "relative_enthalpy_kj_per_mol": 0.0}

**C9H15NO2 (±0.9 kJ/mol)**

{"isomer": "C=C(C)/C=C\\C(=O)OCN(C)C", "relative_enthalpy_kj_per_mol": 25.3}
{"isomer": "C=C(C)/C=C/C(=O)OCN(C)C", "relative_enthalpy_kj_per_mol": 0.0}

**C7H14NP (±0.8 kJ/mol)**

{"isomer": "CP(C)C/N=C\\C1CC1", "relative_enthalpy_kj_per_mol": 11.3}
{"isomer": "CP(C)C/N=C/C1CC1", "relative_enthalpy_kj_per_mol": 0.0}